# Computed bond dissociation enthalpy by substituent (gas phase, 298.15 K, ±0.7 kcal/mol)

substituent,molecule,product,bond dissociation enthalpy (kcal/mol)
tert-butyl,CC(=O)Oc1ccc2ccc(C(C)(C)C)cc2n1,CC(=O)Oc1ccc2[c]cc(C(C)(C)C)cc2n1 + [H],112.7
aminomethyl,CC(=O)Oc1ccc2ccc(CN)cc2n1,CC(=O)Oc1ccc2[c]cc(CN)cc2n1 + [H],112.8
ethyl,CCc1ccc2ccc(OC(C)=O)nc2c1,CCc1c[c]c2ccc(OC(C)=O)nc2c1 + [H],112.9
vinyl,C=Cc1ccc2ccc(OC(C)=O)nc2c1,C=Cc1c[c]c2ccc(OC(C)=O)nc2c1 + [H],112.9
acetamido,CC(=O)Nc1ccc2ccc(OC(C)=O)nc2c1,CC(=O)Nc1c[c]c2ccc(OC(C)=O)nc2c1 + [H],113.0
mercapto,CC(=O)Oc1ccc2ccc(S)cc2n1,CC(=O)Oc1ccc2[c]cc(S)cc2n1 + [H],113.1
carbamoyl,CC(=O)Oc1ccc2ccc(C(N)=O)cc2n1,CC(=O)Oc1ccc2[c]cc(C(N)=O)cc2n1 + [H],113.1
chloro,CC(=O)Oc1ccc2ccc(Cl)cc2n1,CC(=O)Oc1ccc2[c]cc(Cl)cc2n1 + [H],113.3
methoxycarbonyl,COC(=O)c1ccc2ccc(OC(C)=O)nc2c1,COC(=O)c1c[c]c2ccc(OC(C)=O)nc2c1 + [H],113.3
methylsulfonyl,CC(=O)Oc1ccc2ccc(S(C)(=O)=O)cc2n1,CC(=O)Oc1ccc2[c]cc(S(C)(=O)=O)cc2n1 + [H],113.4
cyano,CC(=O)Oc1ccc2ccc(C#N)cc2n1,CC(=O)Oc1ccc2[c]cc(C#N)cc2n1 + [H],113.6
nitro,CC(=O)Oc1ccc2ccc([N+](=O)[O-])cc2n1,CC(=O)Oc1ccc2[c]cc([N+](=O)[O-])cc2n1 + [H],113.7